**Bond lengths and angles, calculated (gas phase, atoms numbered as in the SMILES, hydrogens last)**

CN(C)[C@@H]1NCC[C@@H]1/C=N/O:

bond	length (Å)
C1-N2	1.458
N2-C3	1.453
N2-C4	1.446
C4-N5	1.455
N5-C6	1.472
C6-C7	1.550
C7-C8	1.531
C8-C9	1.496
C9=N10	1.274
N10-O11	1.406
C8-C4	1.551

angle	value (degrees)
C1-N2-C3	109.1
C1-N2-C4	110.7
C3-N2-C4	110.9
N2-C4-N5	111.0
N2-C4-C8	114.9
N5-C4-C8	104.3
C4-N5-C6	105.0
N5-C6-C7	107.4
C6-C7-C8	104.4
C7-C8-C9	113.8
C7-C8-C4	100.7
C9-C8-C4	109.7
C8-C9-N10	120.3
C9-N10-O11	110.5

CN(C)[C@@H]1NCC[C@H]1/C=N\O:

bond	length (Å)
C1-N2	1.457
N2-C3	1.456
N2-C4	1.458
C4-N5	1.454
N5-C6	1.470
C6-C7	1.548
C7-C8	1.535
C8-C9	1.498
C9=N10	1.277
N10-O11	1.407
C8-C4	1.550

angle	value (degrees)
C1-N2-C3	108.6
C1-N2-C4	111.7
C3-N2-C4	110.5
N2-C4-N5	109.9
N2-C4-C8	109.9
N5-C4-C8	104.4
C4-N5-C6	106.4
N5-C6-C7	107.2
C6-C7-C8	104.8
C7-C8-C9	112.1
C7-C8-C4	102.8
C9-C8-C4	109.7
C8-C9-N10	126.2
C9-N10-O11	110.7

CN(C)[C@@H]1NCC[C@H]1NC(=O)CO[C@H]1CC[C@@H](NO)CC1:

bond	length (Å)
C1-N2	1.454
N2-C3	1.454
N2-C4	1.446
C4-N5	1.451
N5-C6	1.456
C6-C7	1.525
C7-C8	1.539
C8-N9	1.447
N9-C10	1.350
C10=O11	1.221
C10-C12	1.524
C12-O13	1.410
O13-C14	1.433
C14-C15	1.524
C15-C16	1.525
C16-C17	1.521
C17-N18	1.464
N18-O19	1.442
C17-C20	1.527
C20-C21	1.526
C8-C4	1.561
C21-C14	1.519

angle	value (degrees)
C1-N2-C3	110.6
C1-N2-C4	113.9
C3-N2-C4	111.6
N2-C4-N5	110.9
N2-C4-C8	118.3
N5-C4-C8	103.4
C4-N5-C6	106.0
N5-C6-C7	101.3
C6-C7-C8	103.7
C7-C8-N9	113.2
C7-C8-C4	104.4
N9-C8-C4	111.4
C8-N9-C10	123.3
N9-C10-O11	124.9